## Calculated electron affinities of radicals (isolated molecules, 298.15 K, from a machine-learned potential, ±1.9 kJ/mol)

| radical | anion | electron affinity (kJ/mol) |
| --- | --- | --- |
| NC(=O)[CH]C(O)CO | NC(=O)[CH-]C(O)CO | 209 |
| N#C[CH]C(O)C(O)F | N#C[CH-]C(O)C(O)F | 212 |
| N#C[CH]C(O)C(O)C=O | N#C[CH-]C(O)C(O)C=O | 212 |
| N#CCC(O)[C](O)C=O | N#CCC(O)[C-](O)C=O | 213 |
| CCCC(O)C[O] | CCCC(O)C[O-] | 232 |
| CN(C)CC(O)C[O] | CN(C)CC(O)C[O-] | 235 |
| CN(C)CC([O])CO | CN(C)CC([O-])CO | 242 |
| CCCC([O])CO | CCCC([O-])CO | 243 |
| CS(=O)(=O)[CH]C(O)CO | CS(=O)(=O)[CH-]C(O)CO | 248 |
| COC(O)C(C)[O] | COC(O)C(C)[O-] | 258 |
| CN(C)C(O)C([O])CO | CN(C)C(O)C([O-])CO | 260 |
| [CH2]S(=O)(=O)CC(O)CO | [CH2-]S(=O)(=O)CC(O)CO | 262 |
| COC([O])C(C)O | COC([O-])C(C)O | 270 |
| CCC([O])C(O)SC | CCC([O-])C(O)SC | 278 |
| CN(C)C([O])C(O)CF | CN(C)C([O-])C(O)CF | 283 |
| CN(C)C([O])C(O)CO | CN(C)C([O-])C(O)CO | 285 |
| CS(=O)(=O)CC([O])CO | CS(=O)(=O)CC([O-])CO | 289 |
| COC([O])C(O)CO | COC([O-])C(O)CO | 291 |
| CS(=O)(=O)CC(O)C[O] | CS(=O)(=O)CC(O)C[O-] | 292 |
| CN(C)C(O)C([O])CF | CN(C)C(O)C([O-])CF | 292 |
| CSC([O])C(O)CCl | CSC([O-])C(O)CCl | 297 |
| COC(O)C([O])CO | COC(O)C([O-])CO | 298 |
| CSC(O)C([O])CCl | CSC(O)C([O-])CCl | 310 |
| NC(=O)CC([O])CO | NC(=O)CC([O-])CO | 310 |
| N#CCC(O)C([O])C=O | N#CCC(O)C([O-])C=O | 328 |
| N#CCC([O])C(O)F | N#CCC([O-])C(O)F | 338 |
| [NH]C(=O)CC(O)CO | [NH-]C(=O)CC(O)CO | 339 |
| N#CCC([O])C(O)C=O | N#CCC([O-])C(O)C=O | 341 |
| N#CCC(O)C([O])F | N#CCC(O)C([O-])F | 350 |